Calculated positions (Å) and forces (eV/Å, ±0.009), a distorted molecule. Atoms in the order of the SMILES, hydrogens last

N#CC[C@H]1CC[C@@H]1Cl:

Energy above the relaxed shape: 1.012 eV

atom x y z Fx Fy Fz
N1 -0.733 1.510 2.666 -0.091 -0.403 -1.108
C2 -0.943 1.370 1.527 -0.142 1.139 1.636
C3 -1.217 1.325 0.102 -1.358 -5.750 1.982
C4 -0.352 0.179 -0.456 0.548 5.095 -3.697
C5 1.189 0.277 -0.336 0.439 0.955 -0.275
C6 1.196 -1.228 -0.311 2.702 -2.600 -2.483
C7 -0.245 -1.116 0.066 -0.973 -4.756 0.774
Cl8 -1.365 -2.398 -0.651 0.361 0.642 0.582
H9 -1.126 2.219 -0.331 0.619 3.253 -1.805
H10 -2.251 0.919 -0.033 0.450 0.789 0.214
H11 -0.545 0.156 -1.549 -0.032 -0.235 0.537
H12 1.483 0.667 0.611 0.152 0.420 0.816
H13 1.737 0.816 -1.111 -0.151 -0.193 0.012
H14 1.389 -1.665 -1.398 -0.887 0.939 2.030
H15 1.959 -1.818 0.291 -1.267 0.945 -0.222
H16 -0.341 -1.149 1.123 -0.370 -0.238 1.006

Bond to hydrogen, length, relaxed length, force on H away from its neighbour:
C3–H9 0.997 1.090 3.755
C3–H10 1.119 1.091 -0.728
C4–H11 1.110 1.089 -0.518
C5–H12 1.066 1.088 0.921
C5–H13 1.092 1.086 -0.180
C6–H14 1.187 1.088 -2.348
C6–H15 1.137 1.086 -1.458
C7–H16 1.062 1.089 1.042